Computed forces (±0.2 kcal/mol/Å), one bond to hydrogen stretched or pressed. Atoms in the order of the SMILES, hydrogens last

molecule,bond,relaxed length (Å),length (Å),"force on H, away from its neighbour (kcal/mol/Å)",energy above the relaxed shape (kcal/mol)
CP(C)[C@@H]1O[C@@H]1O,C1–H9,1.090,1.415,-104.4,23.0